Geometry, calculated (gas phase, Å, at the energy minimum):

17
C4H9ClN2O
H 0.14 0.87 2.72
Cl -0.38 2.31 -1.54
H -1.63 -0.49 0.49
C 0.98 -0.82 0.15
H 0.46 -1.78 0.31
H 1.62 0.41 -1.49
O -0.28 -0.32 -1.86
H -2.00 0.63 -1.61
N 0.31 0.27 0.84
H 1.47 -1.32 -1.89
H 1.99 -0.91 0.56
C 1.04 -0.50 -1.32
C -1.03 0.42 0.31
H -0.46 -0.64 2.47
N 0.31 -0.01 2.24
H -1.52 1.26 0.80
C -1.00 0.64 -1.19

Structure: NN1CCO[C@H](Cl)C1